Bonds broken and formed, computed (gas phase, 298.15 K, bond dissociation enthalpies in kJ/mol, ±2 kJ/mol):

CC(=O)c1ccc(C(F)(F)F)cc1 + ammonia (N) -> CC(=O)c1ccc(N)cc1 + fluoroform (FC(F)F): ΔH 19.3 kJ/mol
  broken: C-C in CC(=O)c1ccc(C(F)(F)F)cc1 459.5, N-H in ammonia (N) 448.6
  formed: C-N in CC(=O)c1ccc(N)cc1 442.7, C-H in fluoroform (FC(F)F) 446.1

C=CC(O)CC(=O)C[Si](C)(C)C + chlorine (ClCl) -> vinyl chloride (C=CCl) + C[Si](C)(C)CC(=O)CC(O)Cl: ΔH -95.5 kJ/mol
  broken: C-C in C=CC(O)CC(=O)C[Si](C)(C)C 406.4, Cl-Cl in chlorine (ClCl) 242.0
  formed: C-Cl in vinyl chloride (C=CCl) 396.0, C-Cl in C[Si](C)(C)CC(=O)CC(O)Cl 347.9